Distorted molecules, computed positions (Å) and forces (eV/Å, ±0.009). Atoms in the order of the SMILES, hydrogens last

N#CCCC(=O)[C@H](O)Oc1ccccc1

Energy above the relaxed shape: 0.817 eV

{"atoms": ["N", "C", "C", "C", "C", "O", "C", "O", "O", "C", "C", "C", "C", "C", "C", "H", "H", "H", "H", "H", "H", "H", "H", "H", "H", "H"],
 "positions": [[-1.904, -2.645, -4.622], [-2.12, -1.714, -3.971], [-2.375, -0.551, -3.124], [-1.573, -0.626, -1.831], [-1.837, 0.56, -0.949], [-2.58, 1.465, -1.254], [-1.098, 0.622, 0.393], [-1.54, 1.693, 1.138], [0.371, 0.667, 0.141], [1.189, 0.418, 0.999], [0.895, 0.391, 2.358], [1.909, 0.077, 3.259], [3.198, -0.19, 2.819], [3.478, -0.142, 1.456], [2.478, 0.159, 0.545], [-2.12, 0.352, -3.676], [-3.441, -0.498, -2.909], [-1.81, -1.533, -1.271], [-0.501, -0.664, -2.027], [-1.258, -0.294, 0.97], [-1.976, 2.298, 0.523], [-0.091, 0.64, 2.717], [1.683, 0.057, 4.317], [3.978, -0.427, 3.529], [4.479, -0.346, 1.101], [2.677, 0.195, -0.517]],
 "forces": [[0.004, -0.005, -0.001], [-0.004, 0.007, 0.006], [-0.012, 0.0, -0.016], [-0.057, 0.02, 0.077], [0.608, 0.084, -0.337], [0.038, -0.073, 0.17], [1.19, 0.199, 0.972], [0.176, -0.253, -0.309], [-8.291, 2.086, -7.451], [5.015, -1.687, 5.878], [0.415, -0.169, 0.613], [-0.02, -0.002, 0.055], [0.062, -0.023, 0.128], [-0.013, 0.031, -0.094], [0.842, -0.22, 0.395], [0.006, 0.001, -0.001], [0.004, -0.003, 0.001], [0.011, -0.02, -0.002], [0.037, 0.003, 0.017], [0.011, -0.008, -0.066], [0.007, 0.024, -0.014], [-0.006, 0.007, -0.018], [0.022, -0.008, -0.001], [-0.012, 0.004, -0.015], [0.008, -0.003, 0.007], [-0.041, 0.007, 0.001]]}

C=C[C@H](CCl)S/C=C\c1ccco1

Energy above the relaxed shape: 7.174 eV

{"atoms": ["C", "C", "C", "C", "Cl", "S", "C", "C", "C", "C", "C", "C", "O", "H", "H", "H", "H", "H", "H", "H", "H", "H", "H", "H"],
 "positions": [[0.967, -3.237, 1.553], [1.713, -2.099, 1.013], [1.486, -1.464, -0.214], [3.023, -1.51, -1.034], [3.734, -3.095, -1.304], [0.788, -0.121, -0.209], [-0.942, -0.301, 0.556], [-2.027, 0.509, 0.585], [-2.046, 1.983, 0.137], [-1.075, 2.62, -0.724], [-1.736, 3.953, -0.816], [-3.13, 3.829, -0.594], [-3.21, 2.409, 0.112], [0.457, -3.712, 0.794], [1.34, -3.73, 2.401], [2.284, -1.683, 1.862], [0.95, -2.185, -0.796], [2.768, -0.708, -1.858], [3.61, -0.969, -0.271], [-0.813, -1.326, 0.854], [-2.736, 0.099, 0.991], [0.163, 2.41, -0.679], [-1.485, 4.819, -1.311], [-4.037, 4.38, -0.368]],
 "forces": [[3.641, 4.624, -3.034], [-1.766, -4.743, 7.041], [5.438, -10.522, -2.578], [-2.477, 3.693, 1.104], [-0.756, 0.79, -0.269], [-5.668, 12.405, -0.095], [2.395, -0.409, -1.406], [9.61, 4.918, -4.206], [5.008, -5.482, -2.218], [1.272, 1.448, 3.37], [-3.269, -2.65, -0.589], [2.535, -3.197, 2.263], [-4.144, 5.509, -1.067], [-1.601, -1.461, -0.987], [-0.034, -0.359, 1.164], [0.276, 0.527, -1.052], [-0.47, -0.816, -0.751], [1.13, -2.302, 0.645], [0.21, -0.415, -0.62], [-1.269, -0.288, 0.633], [-7.955, -3.614, 4.194], [-3.954, 0.656, -0.247], [1.328, 1.655, -0.938], [0.521, 0.032, -0.354]]}

C[S@](=O)[C@@H]1C(=O)NC(=O)[C@H]1C(C)(C)C

Energy above the relaxed shape: 6.224 eV

{"atoms": ["C", "S", "O", "C", "C", "O", "N", "C", "O", "C", "C", "C", "C", "C", "H", "H", "H", "H", "H", "H", "H", "H", "H", "H", "H", "H", "H", "H", "H"],
 "positions": [[-2.476, -1.569, 2.205], [-0.687, -1.877, 1.913], [0.044, -1.004, 2.695], [-0.724, -0.755, 0.348], [-1.258, -1.68, -0.719], [-2.353, -2.088, -0.94], [-0.235, -1.942, -1.697], [0.907, -1.286, -1.288], [2.085, -1.396, -1.962], [0.76, -0.293, -0.085], [0.745, 1.124, -0.46], [0.418, 1.807, 0.946], [0.07, 1.668, -1.409], [2.224, 1.497, -0.596], [-2.623, -2.281, 3.082], [-2.632, -0.716, 2.524], [-2.976, -2.094, 1.292], [-1.349, 0.048, 0.522], [-0.338, -2.428, -2.524], [1.282, -0.796, 0.722], [0.933, 1.402, 1.767], [0.738, 2.989, 0.776], [-0.538, 1.866, 1.034], [0.262, 1.161, -2.489], [-0.952, 1.587, -1.268], [0.135, 2.713, -1.719], [2.705, 0.898, -1.543], [2.902, 1.182, 0.232], [2.472, 2.516, -0.836]],
 "forces": [[1.782, -11.834, -2.474], [-3.993, -1.038, -4.864], [3.972, 3.341, 5.145], [1.477, -3.097, -1.22], [1.074, 0.732, -2.946], [-1.659, -0.526, 0.848], [0.997, 2.934, 4.957], [6.762, -0.006, -4.426], [-6.08, 0.364, 3.376], [-4.477, -5.618, -1.448], [9.282, -0.544, 10.95], [5.427, 3.891, -3.376], [-5.247, 2.266, -11.55], [3.283, -2.423, -2.636], [-0.22, 0.784, -0.933], [-1.684, 8.518, 2.123], [0.413, 1.658, 1.585], [-1.514, 1.296, 0.622], [-0.198, -1.294, -1.765], [1.391, 1.504, 0.111], [0.535, -0.549, 0.896], [-0.58, -2.898, 0.706], [-6.114, 0.078, 1.169], [-0.358, 0.743, 2.193], [-2.54, -0.465, 0.098], [0.925, 0.136, 0.908], [-1.224, 1.217, 2.078], [-0.869, 0.176, -0.287], [-0.562, 0.654, 0.158]]}

O=C(O)C[C@@H]1CC[C@@H](C(F)F)CC1

Energy above the relaxed shape: 10.750 eV

{"atoms": ["O", "C", "O", "C", "C", "C", "C", "C", "C", "F", "F", "C", "C", "H", "H", "H", "H", "H", "H", "H", "H", "H", "H", "H", "H", "H", "H"],
 "positions": [[2.865, -0.256, 2.179], [2.977, -1.127, 1.362], [3.718, -2.176, 1.314], [2.093, -1.11, 0.07], [0.977, 0.023, 0.089], [-0.209, -0.502, 0.929], [-1.535, 0.365, 1.088], [-1.89, 0.521, -0.835], [-3.09, 1.558, -0.709], [-3.505, 1.46, -1.742], [-2.844, 2.673, -0.213], [-0.833, 0.843, -1.59], [0.449, 0.246, -1.344], [4.221, -1.988, 2.205], [2.736, -0.764, -0.78], [1.928, -2.348, -0.37], [1.172, 0.878, 0.456], [0.286, -0.738, 1.887], [-0.442, -1.665, 0.593], [-2.27, -0.173, 1.508], [-0.972, 1.413, 1.36], [-2.336, -0.663, -1.063], [-3.96, 1.024, 0.04], [-1.119, 1.012, -2.653], [-0.52, 1.982, -1.009], [0.135, -0.907, -1.842], [1.127, 0.329, -2.084]],
 "forces": [[1.063, -0.335, 0.953], [-4.397, 1.725, -3.837], [3.24, -0.334, 4.055], [0.808, -0.609, -1.616], [-4.009, -7.874, -3.778], [-0.612, -3.524, 0.886], [7.762, 2.638, -6.121], [-5.971, -4.495, 9.072], [4.111, -9.522, 15.842], [-8.623, 1.957, -18.808], [1.423, 5.295, 0.987], [4.268, 7.699, -0.946], [-1.292, -7.242, -0.123], [-0.496, -1.348, -2.055], [0.136, -0.311, 0.799], [-0.449, 3.869, 1.672], [2.701, 5.978, 2.83], [-0.541, 0.436, 0.283], [0.208, 2.88, 0.279], [-2.734, -0.943, 1.882], [-2.707, -2.142, -0.021], [0.858, 3.354, 0.575], [2.143, 1.168, -0.936], [0.62, -0.015, 0.542], [-1.145, -1.719, -2.089], [0.937, 1.696, 1.782], [2.695, 1.717, -2.109]]}

CS(=O)(=O)c1nccc(-c2ccco2)n1

Energy above the relaxed shape: 10.290 eV

{"atoms": ["C", "S", "O", "O", "C", "N", "C", "C", "C", "C", "C", "C", "C", "O", "N", "H", "H", "H", "H", "H", "H", "H", "H"],
 "positions": [[-3.716, -0.122, -1.911], [-2.49, -1.091, -1.281], [-2.951, -1.52, -0.124], [-1.653, -1.896, -2.179], [-1.189, -0.012, -0.751], [-1.435, 1.287, -1.101], [-0.591, 2.011, -0.639], [0.545, 1.607, -0.072], [0.65, 0.493, 0.352], [1.782, -0.16, 0.959], [2.111, -1.3, 1.301], [3.369, -1.445, 2.181], [3.74, 0.045, 2.105], [2.926, 0.619, 1.359], [-0.183, -0.46, 0.083], [-3.264, 0.314, -3.06], [-4.538, -1.107, -2.473], [-4.154, 0.636, -1.255], [-0.599, 3.31, -0.881], [1.31, 2.602, 0.472], [1.513, -2.189, 1.095], [3.935, -2.044, 2.455], [4.569, 0.601, 2.472]],
 "forces": [[-1.526, -1.055, -7.694], [8.335, 1.862, -6.892], [-4.582, -4.959, 9.161], [-2.787, 0.427, 0.161], [0.191, 0.313, 1.307], [-4.742, -5.279, -2.121], [3.581, 10.928, -0.547], [3.757, 16.005, 0.637], [4.593, -11.765, 4.204], [2.575, 7.726, 0.053], [2.595, -11.118, 3.978], [-9.862, 16.674, -6.901], [0.727, -7.86, 1.543], [-4.013, 5.027, -2.217], [-6.05, -1.53, -3.659], [-1.448, -0.813, 3.666], [2.196, 3.098, 2.217], [0.09, -0.571, -0.265], [-0.488, -3.854, 0.714], [-2.11, -3.384, -2.141], [0.077, 0.383, 0.09], [8.495, -10.482, 4.513], [0.398, 0.229, 0.194]]}

COc1ccc(C(C)=N)cc1

Energy above the relaxed shape: 2.056 eV

{"atoms": ["C", "O", "C", "C", "C", "C", "C", "C", "N", "C", "C", "H", "H", "H", "H", "H", "H", "H", "H", "H", "H", "H"],
 "positions": [[-0.611, -0.957, 3.827], [0.606, -1.017, 2.954], [0.444, -0.636, 1.722], [-0.753, -0.189, 1.127], [-0.757, 0.263, -0.202], [0.397, 0.192, -0.949], [0.353, 0.67, -2.415], [-1.001, 1.078, -2.967], [1.449, 0.674, -3.122], [1.686, -0.188, -0.356], [1.635, -0.591, 0.847], [-1.291, -1.707, 3.388], [-0.982, -0.02, 3.78], [-0.193, -1.421, 4.585], [-1.65, -0.156, 1.72], [-1.783, 0.639, -0.59], [-0.852, 1.386, -4.051], [-1.376, 1.928, -2.516], [-1.721, 0.309, -2.881], [1.342, 0.871, -4.034], [2.482, -0.269, -1.001], [2.646, -0.953, 1.336]],
 "forces": [[1.008, -2.916, -5.666], [-0.617, -0.239, 1.896], [0.16, 1.566, -4.079], [1.006, -0.386, 1.138], [-1.409, 0.065, -0.202], [0.859, 1.458, -2.097], [1.018, -0.454, 0.187], [2.119, -0.254, -2.519], [-0.479, -1.399, 5.439], [-4.562, 1.616, -4.745], [2.054, -2.967, 8.138], [-0.204, 0.606, 0.115], [-1.113, 2.909, 0.742], [1.259, -1.065, 4.646], [-0.25, 0.029, -0.055], [2.137, -0.701, 0.406], [-0.302, -0.677, 1.173], [-0.689, 1.712, 1.275], [-0.716, -0.894, -0.056], [-0.905, 1.209, -3.936], [1.823, 0.126, -1.084], [-2.2, 0.655, -0.714]]}

CC(=O)N[C@@H]1C=C[C@@H](C=O)C=C1

Energy above the relaxed shape: 1.001 eV

{"atoms": ["C", "C", "O", "N", "C", "C", "C", "C", "C", "O", "C", "C", "H", "H", "H", "H", "H", "H", "H", "H", "H", "H", "H"],
 "positions": [[-1.931, -1.352, -3.178], [-0.675, -0.921, -2.517], [0.366, -0.929, -3.02], [-0.875, -0.351, -1.255], [0.288, 0.111, -0.456], [0.691, -0.934, 0.53], [0.826, -0.682, 1.826], [0.695, 0.604, 2.456], [2.007, 1.202, 2.831], [2.345, 1.405, 3.999], [0.031, 1.658, 1.463], [-0.117, 1.432, 0.169], [-2.239, -0.794, -4.048], [-2.851, -1.446, -2.484], [-1.757, -2.397, -3.613], [-1.742, -0.469, -0.806], [1.057, 0.284, -1.201], [0.914, -1.88, 0.103], [1.121, -1.459, 2.441], [0.087, 0.685, 3.256], [2.662, 1.437, 2.055], [-0.247, 2.656, 1.863], [-0.448, 2.208, -0.504]],
 "forces": [[-2.149, -2.948, 0.081], [-4.46, 1.591, 3.148], [4.821, -0.421, -2.474], [1.581, -0.28, -0.81], [-1.484, 0.447, -0.472], [0.039, 1.186, -0.287], [-0.053, -0.637, -1.042], [-0.287, 3.449, -3.478], [-0.04, -0.242, 3.449], [-0.539, -0.192, -1.586], [0.637, 0.136, 1.268], [0.76, -0.73, -0.36], [0.27, 0.666, -0.043], [1.594, 0.266, -0.987], [-0.171, 1.275, 0.738], [-0.842, -0.115, 0.515], [0.246, -0.073, -0.053], [0.03, -0.815, -0.082], [0.549, -1.512, 1.191], [-1.771, -0.564, 3.032], [1.266, 0.435, -1.665], [0.275, -0.875, -0.047], [-0.271, -0.046, -0.039]]}